# Calculated reaction enthalpies from bond strengths (isolated molecules, 298.15 K, bond dissociation enthalpies in kJ/mol, ±2 kJ/mol)

O=Cc1cc(C2CC2)ccn1 + N (ammonia) -> Nc1ccnc(C=O)c1 + C1CC1 (cyclopropane)
Broken: C-C in O=Cc1cc(C2CC2)ccn1 476.4, N-H in N (ammonia) 448.6
Formed: C-N in Nc1ccnc(C=O)c1 447.7, C-H in C1CC1 (cyclopropane) 454.7
ΔH = 925.0 - 902.4 = 22.6 kJ/mol

O=Cc1ccnc(-c2ccccc2)c1 + OO (hydrogen peroxide) -> O=C(O)c1ccnc(-c2ccccc2)c1 + O (water)
Broken: C-H in O=Cc1ccnc(-c2ccccc2)c1 382.2, O-O in OO (hydrogen peroxide) 209.5
Formed: C-O in O=C(O)c1ccnc(-c2ccccc2)c1 461.3, H-O in O (water) 496.4
ΔH = 591.7 - 957.7 = -366.0 kJ/mol